Computed tautomers (isolated molecules, 298.15 K, machine-learned potential, ±3 kJ/mol)

tautomer A: tautomer B | ΔH (A to B) (kJ/mol) | ΔG (A to B) (kJ/mol)
O=C(Nc1ccc2cnccc2c1)n1ccnc1: OC(=Nc1ccc2cnccc2c1)n1ccnc1 | 49.7 | 50.5
O=C(Nc1ccc2cnccc2c1)n1ccnc1: O=C(N=c1ccc2c[nH]ccc-2c1)n1ccnc1 | 75.1 | 76.5
C#CCC=COC(C=C)OC(C)=O: C#CCC=COC(C=C)OC(=C)O | 114.0 | 116.7